## Electron affinities of radicals (calculated, isolated molecules, 298.15 K, from a machine-learned potential, ±2 kJ/mol)

radical	anion	electron affinity (kJ/mol)
O=C1[CH]C(F)CN1CO	O=C1[CH-]C(F)CN1CO	234.4
[O]CN1CC(F)CC1=O	O=C1CC(F)CN1C[O-]	251.8